# Calculated deprotonation enthalpies (gas phase, 298.15 K, from a machine-learned potential, ±1.8 kJ/mol)

## NCC(O)CO

| ion formed | atom | deprotonation enthalpy (kJ/mol) |
| --- | --- | --- |
| NCC([O-])CO | O | 1510.5 |
| NCC(O)C[O-] | O | 1519.8 |

## O=C(O)CCCCO

| ion formed | atom | deprotonation enthalpy (kJ/mol) |
| --- | --- | --- |
| O=C([O-])CCCCO | O | 1403.3 |
| O=C(O)[CH-]CCCO | C | 1494.4 |